# Bond dissociation enthalpy by substituent (calculated, isolated molecules, 298.15 K, machine-learned potential, ±0.03 eV)

substituent: molecule, product, bond dissociation enthalpy (eV)
fluoro: Cc1cccc(OCF)c1, Cc1c[c]ccc1 + [O]CF, 4.267
acetoxy: CC(=O)OCOc1cccc(C)c1, CC(=O)OC[O] + Cc1c[c]ccc1, 4.318
hydroxy: Cc1cccc(OCO)c1, Cc1c[c]ccc1 + [O]CO, 4.325
bromo: Cc1cccc(OCBr)c1, Cc1c[c]ccc1 + [O]CBr, 4.341
cyclopropyl: Cc1cccc(OCC2CC2)c1, Cc1c[c]ccc1 + [O]CC1CC1, 4.392
tert-butyl: Cc1cccc(OCC(C)(C)C)c1, Cc1c[c]ccc1 + CC(C)(C)C[O], 4.397
H: COc1cccc(C)c1, C[O] + Cc1c[c]ccc1, 4.404
phenyl: Cc1cccc(OCc2ccccc2)c1, Cc1c[c]ccc1 + [O]Cc1ccccc1, 4.411
vinyl: C=CCOc1cccc(C)c1, C=CC[O] + Cc1c[c]ccc1, 4.411
isopropyl: Cc1cccc(OCC(C)C)c1, Cc1c[c]ccc1 + CC(C)C[O], 4.412
ethyl: CCCOc1cccc(C)c1, CCC[O] + Cc1c[c]ccc1, 4.415
benzyl: Cc1cccc(OCCc2ccccc2)c1, Cc1c[c]ccc1 + [O]CCc1ccccc1, 4.420